Calculated vibrations of NCc1ccc(C(N)=O)nc1, C7H9N3O (gas phase, harmonic)

Vibrational wavenumbers, cm⁻¹: 41, 71, 92, 170, 210, 266, 276, 319, 342, 415, 419, 488, 534, 598, 637, 653, 708, 723, 805, 834, 853, 891, 951, 999, 1016, 1045, 1073, 1099, 1132, 1176, 1181, 1247, 1274, 1317, 1320, 1386, 1422, 1444, 1516, 1524, 1598, 1617, 1648, 1662, 1763, 2999, 3063, 3161, 3200, 3224, 3505, 3595, 3598, 3748
Zero-point energy: 101.3 kcal/mol
Entropy at 298.15 K (vibrations below 60 cm^-1 counted as 60): 418.3 J/(mol K)
Rotational constants (GHz): 3.366, 0.577, 0.505